## Computed proton affinities of FC(F)(F)c1ccc2ccc(C3CC3)nc2c1 (gas phase, 298.15 K, machine-learned potential, ±3 kJ/mol)

| ion formed | atom | proton affinity (kJ/mol) |
| --- | --- | --- |
| FC(F)(F)c1ccc2ccc(C3CC3)[nH+]c2c1 | N | 945.9 |